Computed bond strengths (isolated molecules, 298.15 K, ±3 kJ/mol):

**O=C(O)c1ccoc1S(=O)(=O)NC1CNC1F**

bond: radicals formed; bond dissociation enthalpy (kJ/mol)
- C-H: O=C(O)c1[c]coc1S(=O)(=O)NC1CNC1F + [H]; 508.1
- C-H: O=C(O)c1c[c]oc1S(=O)(=O)NC1CNC1F + [H]; 505.6
- C-F: O=C(O)c1ccoc1S(=O)(=O)NC1[CH]NC1 + [F]; 481.6
- C-C: O=[C]O + O=S(=O)(NC1CNC1F)c1[c]cco1; 474.7
- O-H: [O]C(=O)c1ccoc1S(=O)(=O)NC1CNC1F + [H]; 468.3
- C-O: O=[C]c1ccoc1S(=O)(=O)NC1CNC1F + [OH]; 466.9
- N-H: O=C(O)c1ccoc1S(=O)(=O)[N]C1CNC1F + [H]; 450.3
- N-H: O=C(O)c1ccoc1S(=O)(=O)NC1C[N]C1F + [H]; 417.6
- C-H: O=C(O)c1ccoc1S(=O)(=O)NC1CN[C]1F + [H]; 412.2
- C-H: O=C(O)c1ccoc1S(=O)(=O)N[C]1CNC1F + [H]; 411.6
- C-N: [NH]S(=O)(=O)c1occc1C(=O)O + FC1[CH]CN1; 410.8
- C-H: O=C(O)c1ccoc1S(=O)(=O)NC1[CH]NC1F + [H]; 403.9
- C-S: O=C(O)c1[c]occ1 + O=[S](=O)NC1CNC1F; 368.2
- N-S: O=C(O)c1ccoc1[S](=O)=O + [NH]C1CNC1F; 336.1

**O=C(O)c1ccsn1**

- C-H: O=C(O)c1[c]csn1 + [H]; 497.4
- C-H: O=C(O)c1c[c]sn1 + [H]; 493.0
- O-H: [O]C(=O)c1ccsn1 + [H]; 467.4
- C-O: O=[C]c1ccsn1 + [OH]; 464.0
- C-C: O=[C]O + [c]1ccsn1; 433.8

**O=C(O)c1cnc(Cl)[nH]1**

- C-H: O=C(O)c1[c]nc(Cl)[nH]1 + [H]; 496.3
- C-C: O=[C]O + Clc1nc[c][nH]1; 486.5
- O-H: [O]C(=O)c1cnc(Cl)[nH]1 + [H]; 470.2
- C-O: O=[C]c1cnc(Cl)[nH]1 + [OH]; 460.5
- C-Cl: O=C(O)c1cn[c][nH]1 + [Cl]; 414.5
- N-H: O=C(O)C1=CN=C(Cl)[N]1 + [H]; 408.2

**O=C(O)c1cnc(S(=O)(=O)c2c[nH]cn2)cn1**

- C-H: O=C(O)c1cnc(S(=O)(=O)c2[c][nH]cn2)cn1 + [H]; 515.4
- C-H: O=C(O)c1cnc(S(=O)(=O)c2c[nH][c]n2)cn1 + [H]; 493.8
- O-H: [O]C(=O)c1cnc(S(=O)(=O)c2c[nH]cn2)cn1 + [H]; 472.9
- C-O: O=[C]c1cnc(S(=O)(=O)c2c[nH]cn2)cn1 + [OH]; 469.6
- C-H: O=C(O)c1cnc(S(=O)(=O)c2c[nH]cn2)[c]n1 + [H]; 469.2
- C-H: O=C(O)c1[c]nc(S(=O)(=O)c2c[nH]cn2)cn1 + [H]; 463.9
- N-H: O=C(O)c1cnc(S(=O)(=O)C2=C[N]C=N2)cn1 + [H]; 427.6
- C-C: O=[C]O + O=S(=O)(c1cn[c]cn1)c1c[nH]cn1; 419.8
- C-S: O=C(O)c1cnc([S](=O)=O)cn1 + [c]1c[nH]cn1; 371.8
- C-S: O=C(O)c1cn[c]cn1 + O=[S](=O)c1c[nH]cn1; 316.2

**O=C(O)c1cncc(NS(=O)(=O)C2CCCCC2)n1**

- C-H: O=C(O)c1[c]ncc(NS(=O)(=O)C2CCCCC2)n1 + [H]; 465.2
- O-H: [O]C(=O)c1cncc(NS(=O)(=O)C2CCCCC2)n1 + [H]; 463.6
- C-O: O=[C]c1cncc(NS(=O)(=O)C2CCCCC2)n1 + [OH]; 461.3
- C-H: O=C(O)c1cn[c]c(NS(=O)(=O)C2CCCCC2)n1 + [H]; 447.9
- C-N: O=C(O)c1cnc[c]n1 + [NH]S(=O)(=O)C1CCCCC1; 427.6
- C-C: O=[C]O + O=S(=O)(Nc1cnc[c]n1)C1CCCCC1; 416.6
- C-H: O=C(O)c1cncc(NS(=O)(=O)C2CC[CH]CC2)n1 + [H]; 416.2
- C-H: O=C(O)c1cncc(NS(=O)(=O)C2C[CH]CCC2)n1 + [H]; 415.9
- C-H: O=C(O)c1cncc(NS(=O)(=O)C2[CH]CCCC2)n1 + [H]; 411.7
- C-H: O=C(O)c1cncc(NS(=O)(=O)[C]2CCCCC2)n1 + [H]; 402.9
- N-H: O=C(O)c1cncc([N]S(=O)(=O)C2CCCCC2)n1 + [H]; 400.1
- C-S: O=C(O)c1cncc(N[S](=O)=O)n1 + [CH]1CCCCC1; 324.0
- N-S: [NH]c1cncc(C(=O)O)n1 + O=[S](=O)C1CCCCC1; 265.4

**O=C(O)c1cncc(OC(S)CCO)c1F**

- C-F: O=C(O)c1[c]c(OC(S)CCO)cnc1 + [F]; 501.5
- O-H: [O]C(=O)c1cncc(OC(S)CCO)c1F + [H]; 460.2
- C-H: O=C(O)c1[c]ncc(OC(S)CCO)c1F + [H]; 455.6
- C-O: O=[C]c1cncc(OC(S)CCO)c1F + [OH]; 453.7
- C-H: O=C(O)c1cn[c]c(OC(S)CCO)c1F + [H]; 449.4
- O-H: [O]CCC(S)Oc1cncc(C(=O)O)c1F + [H]; 443.6
- C-C: O=[C]O + OCCC(S)Oc1cnc[c]c1F; 435.4
- C-H: O=C(O)c1cncc(OC(S)[CH]CO)c1F + [H]; 418.7
- C-O: O=C(O)c1cnc[c]c1F + [O]C(S)CCO; 412.1
- C-H: O=C(O)c1cncc(O[C](S)CCO)c1F + [H]; 397.9
- C-H: O=C(O)c1cncc(OC(S)C[CH]O)c1F + [H]; 397.7
- C-O: [CH2]CC(S)Oc1cncc(C(=O)O)c1F + [OH]; 397.4
- C-C: O=C(O)c1cncc(O[CH]S)c1F + [CH2]CO; 372.9
- C-C: [CH2]C(S)Oc1cncc(C(=O)O)c1F + [CH2]O; 367.1
- S-H: O=C(O)c1cncc(OC([S])CCO)c1F + [H]; 366.6
- C-S: O=C(O)c1cncc(O[CH]CCO)c1F + [SH]; 306.6
- C-O: [O]c1cncc(C(=O)O)c1F + OCC[CH]S; 265.9

**O=C(O)c1cncc2c(C=NO)cncc12**

- C-C: O=C(O)c1cncc2[c]cncc12 + [CH]=NO; 465.1
- O-H: [O]C(=O)c1cncc2c(C=NO)cncc12 + [H]; 459.5
- C-H: O=C(O)c1[c]ncc2c(C=NO)cncc12 + [H]; 456.1
- C-H: O=C(O)c1cncc2c(C=NO)[c]ncc12 + [H]; 453.4
- C-O: O=[C]c1cncc2c(C=NO)cncc12 + [OH]; 452.6
- C-H: O=C(O)c1cncc2c(C=NO)cn[c]c12 + [H]; 449.1
- C-H: O=C(O)c1cn[c]c2c(C=NO)cncc12 + [H]; 442.3
- C-C: O=[C]O + ON=Cc1cncc2[c]cncc12; 435.1
- C-H: O=C(O)c1cncc2c([C]=NO)cncc12 + [H]; 426.2
- O-H: [O]N=Cc1cncc2c(C(=O)O)cncc12 + [H]; 354.2
- N-O: [N]=Cc1cncc2c(C(=O)O)cncc12 + [OH]; 260.3

**O=C(O)c1cncnc1Br**

- C-H: O=C(O)c1cn[c]nc1Br + [H]; 459.3
- O-H: [O]C(=O)c1cncnc1Br + [H]; 454.2
- C-H: O=C(O)c1[c]ncnc1Br + [H]; 452.7
- C-O: O=[C]c1cncnc1Br + [OH]; 448.0
- C-C: O=[C]O + Brc1[c]cncn1; 429.8
- C-Br: O=C(O)c1[c]ncnc1 + [Br]; 308.5